Geometry (computed, isolated molecules, Å, at the energy minimum)

53
C17H29FN4O2
C 1.83 3.68 -2.15
C 1.70 5.02 -2.41
H -1.48 0.76 1.52
H 2.40 -3.72 -0.48
C 1.00 -2.17 -0.00
C -0.02 -3.01 0.78
N 0.12 -4.42 0.27
C 0.01 1.52 -0.48
O 0.67 -5.24 1.00
H -3.04 -0.60 -0.69
H 1.66 0.66 3.39
N 0.60 3.09 -2.28
H -0.83 2.15 -0.20
H 2.19 1.34 1.85
H -4.31 0.07 1.40
O -0.31 -4.67 -0.84
H -0.58 1.42 -2.55
H 2.50 5.74 -2.40
C 2.40 -2.79 0.09
H 1.13 1.10 -2.27
C 0.96 -0.69 0.41
C 1.40 0.77 2.35
H -2.51 1.05 -0.86
C -0.29 0.05 -0.12
H -2.82 -1.39 1.81
C -1.78 -1.35 1.50
H -3.74 1.72 1.19
H -1.75 -2.48 -0.37
H 0.28 -3.07 1.83
H 3.09 -2.11 -0.41
H -4.82 0.99 0.00
H 0.70 -2.21 -1.06
N 2.84 -2.98 1.47
H 2.47 -3.85 1.84
H 0.48 1.35 2.30
H -1.18 -1.37 2.41
H 1.94 -1.20 2.06
C 0.29 1.72 -1.96
H -0.53 -0.45 -1.06
C -1.56 -0.03 0.76
C -0.32 4.06 -2.61
C 0.33 5.26 -2.70
H -2.07 -3.43 1.06
N 1.20 -0.56 1.79
H -1.36 3.80 -2.75
C -1.48 -2.61 0.68
C -3.98 0.79 0.66
C -2.77 0.30 -0.12
F 2.05 -0.12 -0.35
H 2.69 3.08 -1.89
H 0.87 1.90 0.08
H 3.85 -3.07 1.50
H -0.12 6.21 -2.96
SMILES: CC[C@H]1CC[C@@H]([N+](=O)[O-])[C@H](CN)[C@](F)(NC)[C@@H]1CCn1cccc1

31
C14H16O
H -3.71 0.34 1.21
C -0.44 0.27 0.56
C 1.19 2.57 -0.39
H 3.21 -4.59 0.06
C 0.89 -1.51 -0.32
C -0.15 2.69 -0.38
H 1.69 1.66 -0.11
C -2.34 1.53 0.03
C 1.17 -2.02 0.95
C 2.56 -3.73 -0.04
O 0.09 -0.43 -0.56
C -0.83 3.95 -0.80
C 2.27 -3.22 -1.31
C -1.00 1.58 0.05
H -3.26 -0.37 -0.33
H 2.69 -3.68 -2.19
H -2.97 2.33 -0.33
H -0.10 4.71 -1.07
H -1.68 -0.26 2.24
H 1.81 3.40 -0.70
H 0.36 0.43 1.29
C 2.01 -3.12 1.07
C 1.44 -2.12 -1.45
H 0.75 -1.57 1.84
H -1.61 -1.52 1.01
H -1.46 4.35 -0.00
H -1.47 3.78 -1.67
C -1.66 -0.44 1.17
C -2.88 0.22 0.51
H 1.21 -1.71 -2.42
H 2.22 -3.51 2.06
SMILES: C=C(C)C1=CCC[C@H]1Oc1ccccc1

26
C9H10F3NO3
H -0.81 0.23 -0.74
O 0.69 0.16 -2.98
H 2.37 -0.77 -2.40
C 1.93 0.21 -2.24
C 0.22 1.33 -3.41
H -0.77 -2.50 1.88
H -1.15 -1.99 4.28
C -0.80 -0.71 -0.19
C -1.18 -1.20 3.54
O 0.42 -1.41 -0.43
H -1.58 -1.36 -0.59
H 2.55 1.00 -2.65
F -0.90 1.11 -4.07
C -1.03 -0.45 1.27
H 1.52 -0.30 0.92
F -0.05 2.19 -2.41
H -1.32 1.67 1.08
H -1.67 2.00 3.51
C -0.98 -1.49 2.20
C 1.55 -0.68 -0.10
O 1.73 0.47 -0.90
N -1.43 0.03 4.01
C -1.48 1.01 3.12
H 2.39 -1.36 -0.23
C -1.29 0.83 1.75
F 1.07 1.96 -4.23
SMILES: FC(F)(F)OCOCOCc1ccncc1

33
C10H15N5O2S
C -0.49 -1.36 0.30
C 1.76 2.82 -1.54
H -0.05 -0.75 2.19
H -3.80 -0.49 2.22
C 2.30 1.41 -1.26
N 2.91 3.70 -1.74
H 2.66 1.01 -2.20
H -1.68 1.00 2.40
H 3.35 3.47 -2.63
H -3.50 -4.83 0.20
H 1.12 2.83 -2.42
H -1.18 -1.26 -1.67
N 1.31 0.49 -0.75
S 4.02 3.30 -0.48
N -0.64 -0.74 -1.00
C -2.62 -2.06 1.40
O -3.49 -3.11 1.35
H 0.99 0.59 0.21
C -1.63 -2.30 0.51
O 0.43 0.11 -2.82
C 3.46 1.57 -0.28
N -1.87 -3.51 -0.13
C -1.81 0.18 1.69
C -2.78 -0.87 2.26
H 4.26 0.87 -0.49
H 1.20 3.18 -0.67
N -0.48 -0.34 1.36
C -2.96 -3.93 0.41
H -2.22 0.60 0.77
H -2.55 -1.10 3.30
H 3.13 1.43 0.75
H 0.46 -1.89 0.37
C 0.39 -0.03 -1.61
SMILES: O=C(N[C@H]1CNSC1)N[C@H]1NCCc2ocnc21

33
C10H15N5O2S
C -2.13 -0.73 1.43
C 3.32 -1.07 -1.61
H 3.17 -1.61 -2.55
C -3.95 0.48 0.16
N 4.72 0.74 -0.48
N -1.50 0.72 -0.41
H -3.56 -1.90 4.00
C -3.20 -1.45 3.09
H -4.20 1.49 0.50
C 3.57 1.36 -1.13
H 4.42 0.42 0.43
N 1.35 0.20 -0.80
C -2.86 0.51 -0.92
N 0.14 0.01 1.17
H -4.87 0.04 -0.24
H -3.07 1.30 -1.64
O -4.12 -0.78 2.34
H -0.85 -1.24 -0.20
H 3.00 -1.69 -0.78
H 2.23 0.51 -2.60
H 3.10 2.06 -0.44
H 3.93 1.91 -2.00
N -2.01 -1.46 2.61
C 2.57 0.27 -1.59
H -2.86 -0.43 -1.46
S 5.07 -0.64 -1.42
H 0.47 0.50 -1.20
H 0.21 -0.32 2.12
O 2.42 -0.08 1.19
C -3.40 -0.33 1.27
C -1.05 -0.39 0.46
C 1.39 0.03 0.55
H -1.46 1.56 0.15
SMILES: O=C(N[C@H]1CNSC1)N[C@@H]1NCCc2ocnc21

14
C6H7F
C -0.75 0.81 1.56
H 1.72 0.36 -0.98
F -1.46 0.79 3.77
C 0.87 -0.74 -2.55
C -0.65 1.24 2.79
C 0.94 -0.34 -1.28
H 0.11 -1.43 -2.88
H 0.05 1.98 3.14
H 0.54 -1.24 0.62
H -0.69 -1.53 -0.62
C -0.80 0.38 0.32
H -1.44 0.90 -0.38
C -0.01 -0.78 -0.21
H 1.58 -0.39 -3.29
SMILES: C=CCC=C=CF